**Calculated isomers of C14H17N3O4 (gas phase, 298.15 K, ±1.3 kJ/mol)**

isomer: enthalpy above the lowest of these (kJ/mol)
- O=C(Oc1ccc2c(c1)NCC2)/C(=N/O)[C@H]1CNCOC1: 0.0
- O=C(Oc1ccc2c(c1)NCC2)/C(=N\O)[C@H]1CNCOC1: 0.0